Electron affinities of radicals, calculated (isolated molecules, 298.15 K, ±1.9 kJ/mol):

| radical | anion | electron affinity (kJ/mol) |
| --- | --- | --- |
| [O]C1CSC1[N+](=O)[O-] | O=[N+]([O-])C1SCC1[O-] | 305 |